Electron affinities of radicals, computed (isolated molecules, 298.15 K, from a machine-learned potential, ±0.7 kcal/mol):

radical: anion | electron affinity (kcal/mol)
[NH]c1cc2c(cc1NCc1cccnn1)CCNC2: [NH-]c1cc2c(cc1NCc1cccnn1)CCNC2 | 41.4
Nc1cc2c(cc1[N]Cc1cccnn1)CCNC2: Nc1cc2c(cc1[N-]Cc1cccnn1)CCNC2 | 44.5
Nc1cc2c(cc1NCc1cccnn1)CC[N]C2: Nc1cc2c(cc1NCc1cccnn1)CC[N-]C2 | 23.7